**Conformers of CN[C@@]1(C(C)(C)C)O[C@@H](N(C(C)=O)C(F)(F)F)[C@H](P(C)C)O1 (calculated, gas phase, atoms numbered as in the SMILES, hydrogens last, from a machine-learned potential, ±0.4 kJ/mol)**

{"conformer": "1", "shape": "C1-N2-C3-C4 98°; N2-C3-C4-C5 180°; O8-C9-N10-C11 53°; C9-N10-C11-C12 -164°; C9-N10-C14-F15 91°; hydrogen bond N2-H···O13 2.10 Å", "relative_energy_kj_per_mol": 0.0}
{"conformer": "2", "shape": "C1-N2-C3-C4 170°; N2-C3-C4-C5 174°; O8-C9-N10-C11 71°; C9-N10-C11-C12 -177°; C9-N10-C14-F15 -137°", "relative_energy_kj_per_mol": 6.9}
{"conformer": "3", "shape": "C1-N2-C3-C4 56°; N2-C3-C4-C5 167°; O8-C9-N10-C11 -121°; C9-N10-C11-C12 170°; C9-N10-C14-F15 144°", "relative_energy_kj_per_mol": 8.1}
{"conformer": "4", "shape": "C1-N2-C3-C4 -77°; N2-C3-C4-C5 -178°; O8-C9-N10-C11 -120°; C9-N10-C11-C12 -174°; C9-N10-C14-F15 -18°", "relative_energy_kj_per_mol": 8.6}
{"conformer": "5", "shape": "C1-N2-C3-C4 98°; N2-C3-C4-C5 -178°; O8-C9-N10-C11 55°; C9-N10-C11-C12 -164°; C9-N10-C14-F15 91°; hydrogen bond N2-H···O13 2.11 Å", "relative_energy_kj_per_mol": 9.2}